Calculated positions (Å), relaxed positions (Å), forces (eV/Å, ±0.009) and work on the way back, half of force times distance (eV), distorted molecules. Atoms in the order of the SMILES, hydrogens last

Cc1ccc(-c2ccc(O)o2)cc1

C1: at (1.389, -3.150, -2.220); relaxed (1.294, -3.214, -2.224); force (-3.299, -1.525, -1.525); work (0.209)
C2: at (0.762, -2.062, -1.457); relaxed (0.776, -2.059, -1.417); force (-0.135, 2.916, 3.194); work (0.067)
C3: at (-0.488, -1.468, -1.594); relaxed (-0.499, -1.537, -1.644); force (2.189, -11.623, -9.847); work (0.635)
C4: at (-1.015, -0.514, -1.060); relaxed (-0.969, -0.451, -0.925); force (-0.219, 9.587, 9.914); work (0.966)
C5: at (-0.278, 0.141, 0.111); relaxed (-0.174, 0.155, 0.054); force (3.966, -3.916, -3.621); work (0.282)
C6: at (-0.672, 1.262, 0.748); relaxed (-0.677, 1.292, 0.803); force (-0.084, 3.879, 3.276); work (0.148)
C7: at (-1.806, 1.994, 0.812); relaxed (-1.841, 1.994, 0.794); force (-2.923, 2.090, -0.205); work (0.053)
C8: at (-1.777, 3.161, 1.879); relaxed (-1.732, 3.029, 1.782); force (-0.265, -1.869, -2.461); work (0.237)
C9: at (-0.518, 3.016, 2.320); relaxed (-0.499, 2.869, 2.314); force (0.503, -4.315, -3.138); work (0.331)
O10: at (0.154, 3.477, 3.274); relaxed (0.144, 3.545, 3.276); force (2.976, 1.876, 3.401); work (0.052)
O11: at (0.275, 1.836, 1.666); relaxed (0.165, 1.838, 1.755); force (-3.171, 2.160, 0.663); work (0.206)
C12: at (1.259, -0.382, 0.350); relaxed (1.100, -0.366, 0.289); force (-8.248, 6.327, 2.217); work (0.639)
C13: at (1.390, -1.424, -0.333); relaxed (1.561, -1.457, -0.438); force (7.590, -8.055, -5.421); work (1.066)
H14: at (2.081, -3.746, -1.675); relaxed (2.012, -3.801, -1.654); force (0.296, -0.451, 0.674); work (0.009)
H15: at (0.456, -3.782, -2.574); relaxed (0.484, -3.873, -2.534); force (1.922, 0.552, 0.769); work (0.017)
H16: at (1.845, -2.936, -3.175); relaxed (1.798, -2.863, -3.126); force (0.275, 0.831, -0.152); work (0.020)
H17: at (-1.117, -2.009, -2.463); relaxed (-1.133, -1.992, -2.395); force (1.067, 1.222, 1.676); work (0.059)
H18: at (-1.965, -0.178, -1.161); relaxed (-1.962, -0.071, -1.120); force (-2.653, 0.814, -0.785); work (0.023)
H19: at (-2.684, 1.860, 0.092); relaxed (-2.688, 1.802, 0.159); force (1.342, 0.076, 1.345); work (0.040)
H20: at (-2.603, 3.920, 2.118); relaxed (-2.455, 3.774, 2.054); force (1.727, -1.504, -0.374); work (0.250)
H21: at (1.063, 3.103, 3.385); relaxed (1.015, 3.153, 3.388); force (-1.422, 0.300, -0.575); work (0.041)
H22: at (1.833, 0.091, 1.105); relaxed (1.727, 0.082, 1.046); force (0.533, 0.047, 0.262); work (-0.036)
H23: at (2.512, -1.847, -0.349); relaxed (2.551, -1.847, -0.236); force (-1.969, 0.581, 0.714); work (0.002)

Sum of the work: 5.317 eV. Energy above the relaxed shape: 5.743 eV

N#CC[C@@](N)(O)CF

N1: at (2.405, 1.543, -1.533); relaxed (2.428, 1.550, -1.561); force (2.336, 3.151, -3.385); work (0.085)
C2: at (1.894, 0.881, -0.794); relaxed (1.907, 0.854, -0.799); force (-2.084, -2.974, 2.877); work (0.019)
C3: at (1.226, 0.018, 0.152); relaxed (1.212, 0.019, 0.177); force (-1.162, 1.085, -0.002); work (0.009)
C4: at (-0.306, -0.006, -0.091); relaxed (-0.299, -0.012, -0.093); force (0.725, -0.459, -1.044); work (0.005)
N5: at (-0.829, 1.295, -0.035); relaxed (-0.827, 1.314, -0.033); force (0.268, 1.793, -0.890); work (0.016)
O6: at (-0.576, -0.593, -1.367); relaxed (-0.558, -0.592, -1.361); force (-0.136, 1.103, 0.039); work (-0.001)
C7: at (-0.983, -0.808, 0.953); relaxed (-0.990, -0.830, 0.984); force (-0.656, -1.248, 1.333); work (0.037)
F8: at (-0.614, -2.163, 0.853); relaxed (-0.589, -2.155, 0.862); force (0.056, 0.402, -0.242); work (0.001)
H9: at (1.401, 0.428, 1.125); relaxed (1.399, 0.420, 1.173); force (0.119, 0.129, 0.700); work (0.016)
H10: at (1.629, -0.952, 0.110); relaxed (1.608, -0.993, 0.134); force (0.425, -1.264, -0.095); work (0.020)
H11: at (-1.820, 1.318, -0.300); relaxed (-1.791, 1.308, -0.342); force (0.658, -0.071, 0.046); work (0.009)
H12: at (-0.294, 1.935, -0.682); relaxed (-0.317, 1.926, -0.657); force (-0.968, -0.950, 0.942); work (0.027)
H13: at (-0.387, -1.515, -1.319); relaxed (-0.391, -1.538, -1.301); force (0.204, -1.071, 0.054); work (0.012)
H14: at (-0.725, -0.514, 1.972); relaxed (-0.725, -0.480, 1.978); force (0.033, 0.228, -0.217); work (0.003)
H15: at (-2.071, -0.783, 0.837); relaxed (-2.069, -0.791, 0.841); force (0.181, 0.145, -0.118); work (-0.001)

Sum of the work: 0.260 eV. Energy above the relaxed shape: 0.252 eV